Computed enthalpies of isomers (isolated molecules, 298.15 K):

**C8H13N (±1.7 kJ/mol)**

isomer,ΔH relative to the lowest isomer listed (kJ/mol)
CC#C/C=C(\C)N(C)C,0
C#CC[C@@H](N)CC1CC1,31

**C5H11F3N2 (±1.9 kJ/mol)**

isomer,ΔH relative to the lowest isomer listed (kJ/mol)
NCC[C@@H](N)CC(F)(F)F,0
NCC[C@@H](CN)C(F)(F)F,5
CN(C)C[C@@H](N)C(F)(F)F,45
CN(C)CNCC(F)(F)F,68

**C8H10ClN3O5 (±1.1 kJ/mol)**

isomer,ΔH relative to the lowest isomer listed (kJ/mol)
C[C@@]1(Cl)CO[C@H](C(=O)O)[C@@]1(C)Oc1nnon1,0
C[C@@]1(Cl)CO[C@@H](C(=O)O)[C@@]1(C)Oc1nnon1,2
C[C@]1(Cl)CO[C@@H](C(=O)O)[C@@]1(C)Oc1nnon1,13
C[C@]1(Cl)CO[C@H](C(=O)O)[C@@]1(C)Oc1nnon1,15

**C6H8F3NO (±0.9 kJ/mol)**

isomer,ΔH relative to the lowest isomer listed (kJ/mol)
FC(F)(F)O[C@@H]1C[N@@]1C1CC1,0
FC(F)(F)O[C@@H]1C[N@]1C1CC1,8

**C7H17NOSi (±0.8 kJ/mol)**

isomer,ΔH relative to the lowest isomer listed (kJ/mol)
CN(/C=C\O)C[Si](C)(C)C,0
CN(/C=C/O)C[Si](C)(C)C,24

**C21H30N2O (±1.4 kJ/mol)**

isomer,ΔH relative to the lowest isomer listed (kJ/mol)
CC(C)c1cc2cccc([C@@H](CN)[C@@]3(CO)CC[C@@H](C)C3)c2cn1,0
CC(C)c1cc2cccc([C@@H](CN)[C@]3(CO)CC[C@@H](C)C3)c2cn1,2
CC(C)c1cc2cccc([C@@H](CN)[C@]3(CO)CC[C@H](C)C3)c2cn1,2
CC(C)c1cc2cccc([C@@H](CN)[C@@]3(CO)CC[C@H](C)C3)c2cn1,7

**C9H17Br (±1.9 kJ/mol)**

isomer,ΔH relative to the lowest isomer listed (kJ/mol)
CC(C)[C@@H]1CCCC[C@@H]1Br,0
CC(C)[C@H]1CC[C@H](Br)CC1,0
CC(C)(C)[C@@H]1CC[C@@H](Br)C1,15
CC(C)(C)[C@@H]1CCC[C@H]1Br,16
C=C(C)[C@@H](Br)CCC(C)C,71
CC(C)C[C@@H](Br)C1CCC1,94
CC(C)CC[C@@H](Br)C1CC1,107

**C7H9F3O (±0.9 kJ/mol)**

isomer,ΔH relative to the lowest isomer listed (kJ/mol)
O/C(=C\C1CC1)CC(F)(F)F,0
O/C(=C/C1CC1)CC(F)(F)F,9